Computed bond dissociation enthalpy by substituent (gas phase, 298.15 K, ±2 kJ/mol)

substituent,molecule,product,bond dissociation enthalpy (kJ/mol)
chloro,C=CC(Cl)OC=N,C=CC(Cl)O[C]=N + [H],427
acetamido,C=CC(NC(C)=O)OC=N,C=CC(NC(C)=O)O[C]=N + [H],420
propynyl,C=CC(C#CC)OC=N,C=CC(C#CC)O[C]=N + [H],421
aminomethyl,C=CC(CN)OC=N,C=CC(CN)O[C]=N + [H],419
hydroxy,C=CC(O)OC=N,C=CC(O)O[C]=N + [H],424
cyano,C=CC(C#N)OC=N,C=CC(C#N)O[C]=N + [H],427
dimethylphosphino,C=CC(OC=N)P(C)C,C=CC(O[C]=N)P(C)C + [H],420
4-chlorophenyl,C=CC(OC=N)c1ccc(Cl)cc1,C=CC(O[C]=N)c1ccc(Cl)cc1 + [H],422
carboxymethyl,C=CC(CC(=O)O)OC=N,C=CC(CC(=O)O)O[C]=N + [H],423
cyclopropyl,C=CC(OC=N)C1CC1,C=CC(O[C]=N)C1CC1 + [H],421
trimethylsilyl,C=CC(OC=N)[Si](C)(C)C,C=CC(O[C]=N)[Si](C)(C)C + [H],421
4-methylphenyl,C=CC(OC=N)c1ccc(C)cc1,C=CC(O[C]=N)c1ccc(C)cc1 + [H],421

substituent,molecule,product,bond dissociation enthalpy (kJ/mol)
cyano,C#CCC(=O)Nc1cccc(C#N)c1,C#C[CH2] + N#Cc1cccc(N[C]=O)c1,326
methoxy,C#CCC(=O)Nc1cccc(OC)c1,C#C[CH2] + COc1cccc(N[C]=O)c1,323
ethynyl,C#CCC(=O)Nc1cccc(C#C)c1,C#C[CH2] + C#Cc1cccc(N[C]=O)c1,323
acetoxy,C#CCC(=O)Nc1cccc(OC(C)=O)c1,C#C[CH2] + CC(=O)Oc1cccc(N[C]=O)c1,323
acetamido,C#CCC(=O)Nc1cccc(NC(C)=O)c1,C#C[CH2] + CC(=O)Nc1cccc(N[C]=O)c1,323
dimethylamino,C#CCC(=O)Nc1cccc(N(C)C)c1,C#C[CH2] + CN(C)c1cccc(N[C]=O)c1,321
isopropyl,C#CCC(=O)Nc1cccc(C(C)C)c1,C#C[CH2] + CC(C)c1cccc(N[C]=O)c1,322
aminomethyl,C#CCC(=O)Nc1cccc(CN)c1,C#C[CH2] + NCc1cccc(N[C]=O)c1,322
trifluoromethyl,C#CCC(=O)Nc1cccc(C(F)(F)F)c1,C#C[CH2] + O=[C]Nc1cccc(C(F)(F)F)c1,325
cyclopropyl,C#CCC(=O)Nc1cccc(C2CC2)c1,C#C[CH2] + O=[C]Nc1cccc(C2CC2)c1,321
tert-butyl,C#CCC(=O)Nc1cccc(C(C)(C)C)c1,C#C[CH2] + CC(C)(C)c1cccc(N[C]=O)c1,322
carbamoyl,C#CCC(=O)Nc1cccc(C(N)=O)c1,C#C[CH2] + NC(=O)c1cccc(N[C]=O)c1,324

substituent,molecule,product,bond dissociation enthalpy (kJ/mol)
methoxymethyl,COCCC(=O)Cc1ccc(C(F)(F)F)cc1,COCCC(=O)[CH]c1ccc(C(F)(F)F)cc1 + [H],354
isopropyl,CC(C)CC(=O)Cc1ccc(C(F)(F)F)cc1,CC(C)CC(=O)[CH]c1ccc(C(F)(F)F)cc1 + [H],355
H,CC(=O)Cc1ccc(C(F)(F)F)cc1,CC(=O)[CH]c1ccc(C(F)(F)F)cc1 + [H],353
cyanomethyl,N#CCCC(=O)Cc1ccc(C(F)(F)F)cc1,N#CCCC(=O)[CH]c1ccc(C(F)(F)F)cc1 + [H],352
hydroxy,O=C(CO)Cc1ccc(C(F)(F)F)cc1,O=C([CH]c1ccc(C(F)(F)F)cc1)CO + [H],350
cyano,N#CCC(=O)Cc1ccc(C(F)(F)F)cc1,N#CCC(=O)[CH]c1ccc(C(F)(F)F)cc1 + [H],354
2-hydroxyethyl,O=C(CCCO)Cc1ccc(C(F)(F)F)cc1,O=C([CH]c1ccc(C(F)(F)F)cc1)CCCO + [H],360
carboxy,O=C(O)CC(=O)Cc1ccc(C(F)(F)F)cc1,O=C(O)CC(=O)[CH]c1ccc(C(F)(F)F)cc1 + [H],356